**Isomers, computed (isolated molecules, 298.15 K)**

C17H25FN2O4 (±1.4 kJ/mol):

isomer: relative enthalpy (kJ/mol)
- NC[C@H]1ONC[C@H]1OCc1ccccc1[C@@H](O)[C@]1(F)CCCCO1: 0.0
- NC[C@H]1ONC[C@H]1OCc1ccccc1[C@H](O)[C@]1(F)CCCCO1: 2.5
- NC[C@H]1ONC[C@H]1OCc1ccccc1[C@H](O)[C@@]1(F)CCCCO1: 13.2

C3H3F4N (±1.5 kJ/mol):

- F/C=N\CC(F)(F)F: 0.0
- F[N@]1C[C@H]1C(F)(F)F: 249.2

C7H9ClOS (±0.8 kJ/mol):

- C=C/C=C(\CCl)C(=O)SC: 0.0
- C=C/C=C(/CCl)C(=O)SC: 8.1

C12H9NO5 (±3 kJ/mol):

- N#Cc1ccc(CC(=O)OC(=O)CC(=O)O)cc1: 0.0
- CC(=O)Oc1ccc(-c2ccc([N+](=O)[O-])cc2)o1: 355.6
- C=C/C=C(\C(=O)O)C(=O)c1ccc([N+](=O)[O-])cc1: 379.7
- C=C/C=C(/C(=O)C(=O)O)c1ccc([N+](=O)[O-])cc1: 394.6

C9H14N2O (±0.9 kJ/mol):

- C#C[C@H]1CCC[C@H](NC(C)=O)N1: 0.0
- C#C[C@H]1CCC[C@@H](NC(C)=O)N1: 1.5

C10H16O3 (±1 kJ/mol):

- COCC(=O)/C=C/[C@H](O)C1CCC1: 0.0
- COCC(=O)/C=C\[C@H](O)C1CCC1: 0.9

C6H8F2O4 (±2 kJ/mol):

- CC(=O)O[C@H](CC(F)F)C(=O)O: 0.0
- O=C(O)CCC(=O)OCC(F)F: 5.6
- COC(=O)C[C@H](C(=O)O)C(F)F: 10.2
- CC(=O)OCOC(=O)CC(F)F: 35.6
- O=C(CCO)OC(=O)CC(F)F: 63.1
- COC(=O)CC(=O)[C@H](O)C(F)F: 95.4

C9H11NO3 (±2 kJ/mol):

- NC(=O)C[C@H](CC=O)c1ccco1: 0.0
- C/N=C(/COC(C)=O)c1ccco1: 69.6
- CO/C(CC=O)=N/Cc1ccco1: 135.4
- COOC(=O)Cc1ccc(N)cc1: 201.4
- C[C@H](CO)c1ccc([N+](=O)[O-])cc1: 230.6
- O=[N+]([O-])c1ccc(CCCO)cc1: 233.0
- CC(=O)C[C@H](Cc1ccco1)N=O: 245.7
- COc1ccc([C@H](CO)N=O)cc1: 251.9
- CC(=O)CC[C@H](N=O)c1ccco1: 254.8
- O=[N+]([O-])CCCOc1ccccc1: 256.8
- COC[C@H](N=O)Oc1ccccc1: 295.2
- Cc1ccc([C@H](C)O[N+](=O)[O-])cc1: 318.1